## Computed bond dissociation enthalpy by substituent (gas phase, 298.15 K, ±0.5 kcal/mol)

{"substituent": "tert-butyl", "molecule": "CC(C)(C)c1ccncc1C(=O)O", "product": "CC(C)(C)c1[c]cncc1C(=O)O + [H]", "bond_dissociation_enthalpy_kcal_per_mol": 111.2}
{"substituent": "cyclopropyl", "molecule": "O=C(O)c1cnccc1C1CC1", "product": "O=C(O)c1cnc[c]c1C1CC1 + [H]", "bond_dissociation_enthalpy_kcal_per_mol": 112.1}
{"substituent": "isopropyl", "molecule": "CC(C)c1ccncc1C(=O)O", "product": "CC(C)c1[c]cncc1C(=O)O + [H]", "bond_dissociation_enthalpy_kcal_per_mol": 112.3}
{"substituent": "carbamoyl", "molecule": "NC(=O)c1ccncc1C(=O)O", "product": "NC(=O)c1[c]cncc1C(=O)O + [H]", "bond_dissociation_enthalpy_kcal_per_mol": 112.5}
{"substituent": "dimethylamino", "molecule": "CN(C)c1ccncc1C(=O)O", "product": "CN(C)c1[c]cncc1C(=O)O + [H]", "bond_dissociation_enthalpy_kcal_per_mol": 112.8}
{"substituent": "aminomethyl", "molecule": "NCc1ccncc1C(=O)O", "product": "NCc1[c]cncc1C(=O)O + [H]", "bond_dissociation_enthalpy_kcal_per_mol": 113.1}
{"substituent": "vinyl", "molecule": "C=Cc1ccncc1C(=O)O", "product": "C=Cc1[c]cncc1C(=O)O + [H]", "bond_dissociation_enthalpy_kcal_per_mol": 113.1}
{"substituent": "methoxy", "molecule": "COc1ccncc1C(=O)O", "product": "COc1[c]cncc1C(=O)O + [H]", "bond_dissociation_enthalpy_kcal_per_mol": 113.1}
{"substituent": "ethyl", "molecule": "CCc1ccncc1C(=O)O", "product": "CCc1[c]cncc1C(=O)O + [H]", "bond_dissociation_enthalpy_kcal_per_mol": 113.4}
{"substituent": "methyl", "molecule": "Cc1ccncc1C(=O)O", "product": "Cc1[c]cncc1C(=O)O + [H]", "bond_dissociation_enthalpy_kcal_per_mol": 113.4}
{"substituent": "benzyl", "molecule": "O=C(O)c1cnccc1Cc1ccccc1", "product": "O=C(O)c1cnc[c]c1Cc1ccccc1 + [H]", "bond_dissociation_enthalpy_kcal_per_mol": 113.5}
{"substituent": "acetamido", "molecule": "CC(=O)Nc1ccncc1C(=O)O", "product": "CC(=O)Nc1[c]cncc1C(=O)O + [H]", "bond_dissociation_enthalpy_kcal_per_mol": 113.6}
{"substituent": "H", "molecule": "O=C(O)c1cccnc1", "product": "O=C(O)c1c[c]cnc1 + [H]", "bond_dissociation_enthalpy_kcal_per_mol": 113.6}
{"substituent": "hydroxymethyl", "molecule": "O=C(O)c1cnccc1CO", "product": "O=C(O)c1cnc[c]c1CO + [H]", "bond_dissociation_enthalpy_kcal_per_mol": 113.7}
{"substituent": "phenyl", "molecule": "O=C(O)c1cnccc1-c1ccccc1", "product": "O=C(O)c1cnc[c]c1-c1ccccc1 + [H]", "bond_dissociation_enthalpy_kcal_per_mol": 113.7}
{"substituent": "acetyl", "molecule": "CC(=O)c1ccncc1C(=O)O", "product": "CC(=O)c1[c]cncc1C(=O)O + [H]", "bond_dissociation_enthalpy_kcal_per_mol": 113.8}
{"substituent": "methylthio", "molecule": "CSc1ccncc1C(=O)O", "product": "CSc1[c]cncc1C(=O)O + [H]", "bond_dissociation_enthalpy_kcal_per_mol": 114.0}
{"substituent": "amino", "molecule": "Nc1ccncc1C(=O)O", "product": "Nc1[c]cncc1C(=O)O + [H]", "bond_dissociation_enthalpy_kcal_per_mol": 114.1}
{"substituent": "mercapto", "molecule": "O=C(O)c1cnccc1S", "product": "O=C(O)c1cnc[c]c1S + [H]", "bond_dissociation_enthalpy_kcal_per_mol": 114.1}
{"substituent": "methoxycarbonyl", "molecule": "COC(=O)c1ccncc1C(=O)O", "product": "COC(=O)c1[c]cncc1C(=O)O + [H]", "bond_dissociation_enthalpy_kcal_per_mol": 114.6}
{"substituent": "bromo", "molecule": "O=C(O)c1cnccc1Br", "product": "O=C(O)c1cnc[c]c1Br + [H]", "bond_dissociation_enthalpy_kcal_per_mol": 114.6}
{"substituent": "carboxy", "molecule": "O=C(O)c1ccncc1C(=O)O", "product": "O=C(O)c1[c]cncc1C(=O)O + [H]", "bond_dissociation_enthalpy_kcal_per_mol": 114.7}
{"substituent": "trifluoromethyl", "molecule": "O=C(O)c1cnccc1C(F)(F)F", "product": "O=C(O)c1cnc[c]c1C(F)(F)F + [H]", "bond_dissociation_enthalpy_kcal_per_mol": 114.8}
{"substituent": "ethynyl", "molecule": "C#Cc1ccncc1C(=O)O", "product": "C#Cc1[c]cncc1C(=O)O + [H]", "bond_dissociation_enthalpy_kcal_per_mol": 114.9}
{"substituent": "chloro", "molecule": "O=C(O)c1cnccc1Cl", "product": "O=C(O)c1cnc[c]c1Cl + [H]", "bond_dissociation_enthalpy_kcal_per_mol": 115.2}
{"substituent": "cyano", "molecule": "N#Cc1ccncc1C(=O)O", "product": "N#Cc1[c]cncc1C(=O)O + [H]", "bond_dissociation_enthalpy_kcal_per_mol": 115.4}
{"substituent": "acetoxy", "molecule": "CC(=O)Oc1ccncc1C(=O)O", "product": "CC(=O)Oc1[c]cncc1C(=O)O + [H]", "bond_dissociation_enthalpy_kcal_per_mol": 115.7}
{"substituent": "methylsulfonyl", "molecule": "CS(=O)(=O)c1ccncc1C(=O)O", "product": "CS(=O)(=O)c1[c]cncc1C(=O)O + [H]", "bond_dissociation_enthalpy_kcal_per_mol": 115.7}
{"substituent": "formyl", "molecule": "O=Cc1ccncc1C(=O)O", "product": "O=Cc1[c]cncc1C(=O)O + [H]", "bond_dissociation_enthalpy_kcal_per_mol": 115.7}
{"substituent": "hydroxy", "molecule": "O=C(O)c1cnccc1O", "product": "O=C(O)c1cnc[c]c1O + [H]", "bond_dissociation_enthalpy_kcal_per_mol": 115.8}
{"substituent": "fluoro", "molecule": "O=C(O)c1cnccc1F", "product": "O=C(O)c1cnc[c]c1F + [H]", "bond_dissociation_enthalpy_kcal_per_mol": 116.0}
{"substituent": "nitro", "molecule": "O=C(O)c1cnccc1[N+](=O)[O-]", "product": "O=C(O)c1cnc[c]c1[N+](=O)[O-] + [H]", "bond_dissociation_enthalpy_kcal_per_mol": 116.2}